Electron affinities of radicals, computed (gas phase, 298.15 K, from a machine-learned potential, ±0.02 eV)

| radical | anion | electron affinity (eV) |
| --- | --- | --- |
| N#C[C]1CCCC(O)O1 | N#C[C-]1CCCC(O)O1 | 1.313 |
| N#CC1CCCC([O])O1 | N#CC1CCCC([O-])O1 | 2.999 |
| N#C[C]1CCCC(S)O1 | N#C[C-]1CCCC(S)O1 | 1.416 |
| N#CC1CCCC([S])O1 | N#CC1CCCC([S-])O1 | 2.802 |
| N#C[C]1CCCCO1 | N#C[C-]1CCCCO1 | 1.122 |
| NC1CCCC(C[O])O1 | NC1CCCC(C[O-])O1 | 1.989 |
| NC1CCCC([O])O1 | NC1CCCC([O-])O1 | 2.463 |